Calculated effects of one substituent (isolated molecules, 298.15 K, ±2 kJ/mol)

Bond dissociation enthalpy:

substituent: molecule | product | bond dissociation enthalpy (kJ/mol)
ethyl: C=CCCc1cccc(CC)c1 | C=CCCc1[c]c(CC)ccc1 + [H] | 470.2
H: C=CCCc1ccccc1 | C=CCCc1[c]cccc1 + [H] | 470.5
acetoxy: C=CCCc1cccc(OC(C)=O)c1 | C=CCCc1[c]c(OC(C)=O)ccc1 + [H] | 473.6
hydroxy: C=CCCc1cccc(O)c1 | C=CCCc1[c]c(O)ccc1 + [H] | 473.6
methoxycarbonyl: C=CCCc1cccc(C(=O)OC)c1 | C=CCCc1[c]c(C(=O)OC)ccc1 + [H] | 474.7

Deprotonation enthalpy:

substituent: molecule | product | deprotonation enthalpy (kJ/mol)
cyano: CC(=O)CNC(=O)C(N)C#N | CC(=O)CNC(=O)C([NH-])C#N | 1495.8
amino: CC(=O)CNC(=O)C(N)N | CC(=O)CNC(=O)C([NH-])N | 1546.9
vinyl: C=CC(N)C(=O)NCC(C)=O | C=CC([NH-])C(=O)NCC(C)=O | 1548.3
tert-butyl: CC(=O)CNC(=O)C(N)C(C)(C)C | CC(=O)CNC(=O)C([NH-])C(C)(C)C | 1549.6
isopropyl: CC(=O)CNC(=O)C(N)C(C)C | CC(=O)CNC(=O)C([NH-])C(C)C | 1558.7

Hydrogenation of the C=N bond with [H][H]:

substituent: molecule | product | reaction enthalpy (kJ/mol)
difluoromethyl: N=C(CC(F)F)C(F)F | NC(CC(F)F)C(F)F | -113.8
bromo: N=C(CBr)C(F)F | NC(CBr)C(F)F | -111.3
mercapto: N=C(CS)C(F)F | NC(CS)C(F)F | -105.8
4-chlorophenyl: N=C(Cc1ccc(Cl)cc1)C(F)F | NC(Cc1ccc(Cl)cc1)C(F)F | -104.9
H: CC(=N)C(F)F | CC(N)C(F)F | -102.8